# Conformers (calculated, gas phase, atoms numbered as in the SMILES, hydrogens last, from a machine-learned potential, ±0.1 kcal/mol)

## C=CCCC(=O)O/N=C\C(F)(F)F

{"conformer": "1", "shape": "C1-C2-C3-C4 116°; C2-C3-C4-C5 68°; C3-C4-C5-O6 11°; C4-C5-O7-N8 -176°; C5-O7-N8-C9 -178°", "delta_e_kcal_per_mol": 0.00}
{"conformer": "2", "shape": "C1-C2-C3-C4 115°; C2-C3-C4-C5 -58°; C3-C4-C5-O6 126°; C4-C5-O7-N8 -179°; C5-O7-N8-C9 -176°", "delta_e_kcal_per_mol": 0.09}
{"conformer": "3", "shape": "C1-C2-C3-C4 -119°; C2-C3-C4-C5 -176°; C3-C4-C5-O6 1°; C4-C5-O7-N8 -180°; C5-O7-N8-C9 179°", "delta_e_kcal_per_mol": 0.19}
{"conformer": "4", "shape": "C1-C2-C3-C4 0°; C2-C3-C4-C5 -180°; C3-C4-C5-O6 -1°; C4-C5-O7-N8 180°; C5-O7-N8-C9 180°", "delta_e_kcal_per_mol": 0.22}

## C=C(/C=N/O)c1ncnc2nnccc12

{"conformer": "1", "shape": "C1-C2-C3-N4 -174°; C3-N4-O5-H19 -178°; C1-C2-C6-N7 57°", "delta_e_kcal_per_mol": 0.00}
{"conformer": "2", "shape": "C1-C2-C3-N4 -23°; C3-N4-O5-H19 178°; C1-C2-C6-N7 -135°", "delta_e_kcal_per_mol": 1.71}
{"conformer": "3", "shape": "C1-C2-C3-N4 32°; C3-N4-O5-H19 -178°; C1-C2-C6-N7 39°", "delta_e_kcal_per_mol": 2.37}

## COCc1nncnc1C=O

{"conformer": "1", "shape": "C1-O2-C3-C4 -166°; O2-C3-C4-N5 -115°; N8-C9-C10-O11 -166°", "delta_e_kcal_per_mol": 0.00}
{"conformer": "2", "shape": "C1-O2-C3-C4 74°; O2-C3-C4-N5 -110°; N8-C9-C10-O11 -165°", "delta_e_kcal_per_mol": 0.91}
{"conformer": "3", "shape": "C1-O2-C3-C4 81°; O2-C3-C4-N5 -5°; N8-C9-C10-O11 -179°", "delta_e_kcal_per_mol": 1.68}
{"conformer": "4", "shape": "C1-O2-C3-C4 -76°; O2-C3-C4-N5 -82°; N8-C9-C10-O11 -177°", "delta_e_kcal_per_mol": 2.26}
{"conformer": "5", "shape": "C1-O2-C3-C4 180°; O2-C3-C4-N5 0°; N8-C9-C10-O11 -179°", "delta_e_kcal_per_mol": 2.67}

## COc1ccc(/C=C/C=C/N)cc1

{"conformer": "1", "shape": "C1-O2-C3-C4 0°; C5-C6-C7-C8 177°; C7-C8-C9-C10 180°; C9-C10-N11-H23 19°", "delta_e_kcal_per_mol": 0.00}
{"conformer": "2", "shape": "C1-O2-C3-C4 179°; C5-C6-C7-C8 -174°; C7-C8-C9-C10 -180°; C9-C10-N11-H23 -150°", "delta_e_kcal_per_mol": 0.21}
{"conformer": "3", "shape": "C1-O2-C3-C4 179°; C5-C6-C7-C8 -162°; C7-C8-C9-C10 31°; C9-C10-N11-H23 -15°", "delta_e_kcal_per_mol": 3.07}
{"conformer": "4", "shape": "C1-O2-C3-C4 0°; C5-C6-C7-C8 -18°; C7-C8-C9-C10 -32°; C9-C10-N11-H23 -156°", "delta_e_kcal_per_mol": 3.49}

## COc1ccc(/C=C\C=C/N)cc1

{"conformer": "1", "shape": "C1-O2-C3-C4 0°; C5-C6-C7-C8 -148°; C7-C8-C9-C10 -170°; C9-C10-N11-H23 25°", "delta_e_kcal_per_mol": 0.00}
{"conformer": "2", "shape": "C1-O2-C3-C4 180°; C5-C6-C7-C8 -147°; C7-C8-C9-C10 -170°; C9-C10-N11-H23 158°", "delta_e_kcal_per_mol": 0.01}
{"conformer": "3", "shape": "C1-O2-C3-C4 1°; C5-C6-C7-C8 -158°; C7-C8-C9-C10 43°; C9-C10-N11-H23 -160°", "delta_e_kcal_per_mol": 0.92}
{"conformer": "4", "shape": "C1-O2-C3-C4 2°; C5-C6-C7-C8 24°; C7-C8-C9-C10 42°; C9-C10-N11-H23 -162°", "delta_e_kcal_per_mol": 0.98}
{"conformer": "5", "shape": "C1-O2-C3-C4 -180°; C5-C6-C7-C8 89°; C7-C8-C9-C10 -179°; C9-C10-N11-H23 155°", "delta_e_kcal_per_mol": 2.18}

## COc1ccc(/C=C\C=C\N)cc1

{"conformer": "1", "shape": "C1-O2-C3-C4 0°; C5-C6-C7-C8 -143°; C7-C8-C9-C10 -177°; C9-C10-N11-H23 19°", "delta_e_kcal_per_mol": 0.00}
{"conformer": "2", "shape": "C1-O2-C3-C4 1°; C5-C6-C7-C8 -40°; C7-C8-C9-C10 177°; C9-C10-N11-H23 -152°", "delta_e_kcal_per_mol": 0.02}
{"conformer": "3", "shape": "C1-O2-C3-C4 -1°; C5-C6-C7-C8 142°; C7-C8-C9-C10 177°; C9-C10-N11-H23 18°", "delta_e_kcal_per_mol": 0.07}